# Proton affinities (computed, isolated molecules, 298.15 K, machine-learned potential, ±2 kJ/mol)

## CN(CC(N)=O)C(=O)CCN

{"ion_formed": "CN(CC(N)=O)C(=O)CC[NH3+]", "atom": "N", "proton_affinity_kj_per_mol": 989.1}
{"ion_formed": "CN(CC(N)=O)C(=[OH+])CCN", "atom": "O", "proton_affinity_kj_per_mol": 978.6}

## CN(CC(N)=O)C(=O)CCl

{"ion_formed": "CN(CC(N)=O)C(=[OH+])CCl", "atom": "O", "proton_affinity_kj_per_mol": 908.4}
{"ion_formed": "CN(CC(N)=[OH+])C(=O)CCl", "atom": "O", "proton_affinity_kj_per_mol": 907.3}

## CN(CC(N)=O)C(=O)CN

{"ion_formed": "CN(CC(N)=O)C(=O)C[NH3+]", "atom": "N", "proton_affinity_kj_per_mol": 960.5}
{"ion_formed": "CN(CC(N)=O)C(=[OH+])CN", "atom": "O", "proton_affinity_kj_per_mol": 950.8}

## CN(CC(N)=O)C(=O)CS

{"ion_formed": "CN(CC(N)=O)C(=[OH+])CS", "atom": "O", "proton_affinity_kj_per_mol": 919.4}
{"ion_formed": "CN(CC(N)=[OH+])C(=O)CS", "atom": "O", "proton_affinity_kj_per_mol": 910.3}
{"ion_formed": "CN(CC(N)=O)C(=O)C[SH2+]", "atom": "S", "proton_affinity_kj_per_mol": 825.5}

## CN(CC(N)=O)C(=O)CS(C)(=O)=O

{"ion_formed": "CN(CC(N)=[OH+])C(=O)CS(C)(=O)=O", "atom": "O", "proton_affinity_kj_per_mol": 908.6}
{"ion_formed": "CN(CC(N)=O)C(=[OH+])CS(C)(=O)=O", "atom": "O", "proton_affinity_kj_per_mol": 903.3}

## CN(CC(N)=O)C(=O)C[N+](=O)[O-]

{"ion_formed": "CN(CC(N)=O)C(=[OH+])C[N+](=O)[O-]", "atom": "O", "proton_affinity_kj_per_mol": 893.5}
{"ion_formed": "CN(CC(N)=[OH+])C(=O)C[N+](=O)[O-]", "atom": "O", "proton_affinity_kj_per_mol": 893.2}